**Bond dissociation enthalpy by substituent (calculated, isolated molecules, 298.15 K, ±2 kJ/mol)**

{"substituent": "mercapto", "molecule": "CCc1ccc2c(S)c[nH]c2c1", "product": "CCc1ccc2c(c1)[N]C=C2S + [H]", "bond_dissociation_enthalpy_kj_per_mol": 361.3}
{"substituent": "acetoxy", "molecule": "CCc1ccc2c(OC(C)=O)c[nH]c2c1", "product": "CCc1ccc2c(c1)[N]C=C2OC(C)=O + [H]", "bond_dissociation_enthalpy_kj_per_mol": 368.6}
{"substituent": "vinyl", "molecule": "C=Cc1c[nH]c2cc(CC)ccc12", "product": "C=CC1=C[N]c2cc(CC)ccc21 + [H]", "bond_dissociation_enthalpy_kj_per_mol": 357.7}
{"substituent": "cyclopropyl", "molecule": "CCc1ccc2c(C3CC3)c[nH]c2c1", "product": "CCc1ccc2c(c1)[N]C=C2C1CC1 + [H]", "bond_dissociation_enthalpy_kj_per_mol": 365.6}
{"substituent": "aminomethyl", "molecule": "CCc1ccc2c(CN)c[nH]c2c1", "product": "CCc1ccc2c(c1)[N]C=C2CN + [H]", "bond_dissociation_enthalpy_kj_per_mol": 376.5}
{"substituent": "dimethylamino", "molecule": "CCc1ccc2c(N(C)C)c[nH]c2c1", "product": "CCc1ccc2c(c1)[N]C=C2N(C)C + [H]", "bond_dissociation_enthalpy_kj_per_mol": 335.3}
{"substituent": "methoxy", "molecule": "CCc1ccc2c(OC)c[nH]c2c1", "product": "CCc1ccc2c(c1)[N]C=C2OC + [H]", "bond_dissociation_enthalpy_kj_per_mol": 350.1}
{"substituent": "bromo", "molecule": "CCc1ccc2c(Br)c[nH]c2c1", "product": "CCc1ccc2c(c1)[N]C=C2Br + [H]", "bond_dissociation_enthalpy_kj_per_mol": 370.1}
{"substituent": "phenyl", "molecule": "CCc1ccc2c(-c3ccccc3)c[nH]c2c1", "product": "CCc1ccc2c(c1)[N]C=C2c1ccccc1 + [H]", "bond_dissociation_enthalpy_kj_per_mol": 364.4}
{"substituent": "methylsulfonyl", "molecule": "CCc1ccc2c(S(C)(=O)=O)c[nH]c2c1", "product": "CCc1ccc2c(c1)[N]C=C2S(C)(=O)=O + [H]", "bond_dissociation_enthalpy_kj_per_mol": 398.7}
{"substituent": "carboxy", "molecule": "CCc1ccc2c(C(=O)O)c[nH]c2c1", "product": "CCc1ccc2c(c1)[N]C=C2C(=O)O + [H]", "bond_dissociation_enthalpy_kj_per_mol": 392.5}
{"substituent": "chloro", "molecule": "CCc1ccc2c(Cl)c[nH]c2c1", "product": "CCc1ccc2c(c1)[N]C=C2Cl + [H]", "bond_dissociation_enthalpy_kj_per_mol": 368.1}
{"substituent": "hydroxymethyl", "molecule": "CCc1ccc2c(CO)c[nH]c2c1", "product": "CCc1ccc2c(c1)[N]C=C2CO + [H]", "bond_dissociation_enthalpy_kj_per_mol": 381.0}
{"substituent": "formyl", "molecule": "CCc1ccc2c(C=O)c[nH]c2c1", "product": "CCc1ccc2c(c1)[N]C=C2C=O + [H]", "bond_dissociation_enthalpy_kj_per_mol": 391.3}
{"substituent": "ethynyl", "molecule": "C#Cc1c[nH]c2cc(CC)ccc12", "product": "C#CC1=C[N]c2cc(CC)ccc21 + [H]", "bond_dissociation_enthalpy_kj_per_mol": 368.1}
{"substituent": "methyl", "molecule": "CCc1ccc2c(C)c[nH]c2c1", "product": "CCc1ccc2c(c1)[N]C=C2C + [H]", "bond_dissociation_enthalpy_kj_per_mol": 373.0}
{"substituent": "nitro", "molecule": "CCc1ccc2c([N+](=O)[O-])c[nH]c2c1", "product": "CCc1ccc2c(c1)[N]C=C2[N+](=O)[O-] + [H]", "bond_dissociation_enthalpy_kj_per_mol": 393.4}
{"substituent": "acetyl", "molecule": "CCc1ccc2c(C(C)=O)c[nH]c2c1", "product": "CCc1ccc2c(c1)[N]C=C2C(C)=O + [H]", "bond_dissociation_enthalpy_kj_per_mol": 387.8}
{"substituent": "acetamido", "molecule": "CCc1ccc2c(NC(C)=O)c[nH]c2c1", "product": "CCc1ccc2c(c1)[N]C=C2NC(C)=O + [H]", "bond_dissociation_enthalpy_kj_per_mol": 358.7}
{"substituent": "hydroxy", "molecule": "CCc1ccc2c(O)c[nH]c2c1", "product": "CCc1ccc2c(c1)[N]C=C2O + [H]", "bond_dissociation_enthalpy_kj_per_mol": 348.4}
{"substituent": "ethyl", "molecule": "CCc1ccc2c(CC)c[nH]c2c1", "product": "CCC1=C[N]c2cc(CC)ccc21 + [H]", "bond_dissociation_enthalpy_kj_per_mol": 373.5}
{"substituent": "benzyl", "molecule": "CCc1ccc2c(Cc3ccccc3)c[nH]c2c1", "product": "CCc1ccc2c(c1)[N]C=C2Cc1ccccc1 + [H]", "bond_dissociation_enthalpy_kj_per_mol": 375.0}
{"substituent": "methoxycarbonyl", "molecule": "CCc1ccc2c(C(=O)OC)c[nH]c2c1", "product": "CCc1ccc2c(c1)[N]C=C2C(=O)OC + [H]", "bond_dissociation_enthalpy_kj_per_mol": 389.6}
{"substituent": "tert-butyl", "molecule": "CCc1ccc2c(C(C)(C)C)c[nH]c2c1", "product": "CCc1ccc2c(c1)[N]C=C2C(C)(C)C + [H]", "bond_dissociation_enthalpy_kj_per_mol": 375.0}
{"substituent": "cyano", "molecule": "CCc1ccc2c(C#N)c[nH]c2c1", "product": "CCc1ccc2c(c1)[N]C=C2C#N + [H]", "bond_dissociation_enthalpy_kj_per_mol": 385.3}
{"substituent": "isopropyl", "molecule": "CCc1ccc2c(C(C)C)c[nH]c2c1", "product": "CCc1ccc2c(c1)[N]C=C2C(C)C + [H]", "bond_dissociation_enthalpy_kj_per_mol": 374.6}
{"substituent": "trifluoromethyl", "molecule": "CCc1ccc2c(C(F)(F)F)c[nH]c2c1", "product": "CCc1ccc2c(c1)[N]C=C2C(F)(F)F + [H]", "bond_dissociation_enthalpy_kj_per_mol": 395.3}
{"substituent": "fluoro", "molecule": "CCc1ccc2c(F)c[nH]c2c1", "product": "CCc1ccc2c(c1)[N]C=C2F + [H]", "bond_dissociation_enthalpy_kj_per_mol": 365.3}
{"substituent": "H", "molecule": "CCc1ccc2cc[nH]c2c1", "product": "CCc1ccc2c(c1)[N]C=C2 + [H]", "bond_dissociation_enthalpy_kj_per_mol": 382.5}
{"substituent": "amino", "molecule": "CCc1ccc2c(N)c[nH]c2c1", "product": "CCc1ccc2c(c1)[N]C=C2N + [H]", "bond_dissociation_enthalpy_kj_per_mol": 334.0}
{"substituent": "methylthio", "molecule": "CCc1ccc2c(SC)c[nH]c2c1", "product": "CCc1ccc2c(c1)[N]C=C2SC + [H]", "bond_dissociation_enthalpy_kj_per_mol": 356.0}
{"substituent": "carbamoyl", "molecule": "CCc1ccc2c(C(N)=O)c[nH]c2c1", "product": "CCc1ccc2c(c1)[N]C=C2C(N)=O + [H]", "bond_dissociation_enthalpy_kj_per_mol": 385.7}

{"substituent": "cyano", "molecule": "CC(=O)CC#CCC#N", "product": "[C]#CCC(C)=O + [CH2]C#N", "bond_dissociation_enthalpy_kj_per_mol": 478.6}
{"substituent": "isopropyl", "molecule": "CC(=O)CC#CCC(C)C", "product": "[C]#CCC(C)=O + [CH2]C(C)C", "bond_dissociation_enthalpy_kj_per_mol": 527.7}
{"substituent": "carbamoyl", "molecule": "CC(=O)CC#CCC(N)=O", "product": "[C]#CCC(C)=O + [CH2]C(N)=O", "bond_dissociation_enthalpy_kj_per_mol": 522.6}
{"substituent": "carboxy", "molecule": "CC(=O)CC#CCC(=O)O", "product": "[C]#CCC(C)=O + [CH2]C(=O)O", "bond_dissociation_enthalpy_kj_per_mol": 501.9}
{"substituent": "hydroxymethyl", "molecule": "CC(=O)CC#CCCO", "product": "[C]#CCC(C)=O + [CH2]CO", "bond_dissociation_enthalpy_kj_per_mol": 534.1}
{"substituent": "trifluoromethyl", "molecule": "CC(=O)CC#CCC(F)(F)F", "product": "[C]#CCC(C)=O + [CH2]C(F)(F)F", "bond_dissociation_enthalpy_kj_per_mol": 528.0}
{"substituent": "formyl", "molecule": "CC(=O)CC#CCC=O", "product": "[C]#CCC(C)=O + [CH2]C=O", "bond_dissociation_enthalpy_kj_per_mol": 487.9}
{"substituent": "benzyl", "molecule": "CC(=O)CC#CCCc1ccccc1", "product": "[C]#CCC(C)=O + [CH2]Cc1ccccc1", "bond_dissociation_enthalpy_kj_per_mol": 533.1}
{"substituent": "methylsulfonyl", "molecule": "CC(=O)CC#CCS(C)(=O)=O", "product": "[C]#CCC(C)=O + [CH2]S(C)(=O)=O", "bond_dissociation_enthalpy_kj_per_mol": 533.3}
{"substituent": "methoxy", "molecule": "COCC#CCC(C)=O", "product": "[CH2]OC + [C]#CCC(C)=O", "bond_dissociation_enthalpy_kj_per_mol": 500.8}
{"substituent": "phenyl", "molecule": "CC(=O)CC#CCc1ccccc1", "product": "[C]#CCC(C)=O + [CH2]c1ccccc1", "bond_dissociation_enthalpy_kj_per_mol": 471.2}
{"substituent": "dimethylamino", "molecule": "CC(=O)CC#CCN(C)C", "product": "[C]#CCC(C)=O + [CH2]N(C)C", "bond_dissociation_enthalpy_kj_per_mol": 487.6}
{"substituent": "nitro", "molecule": "CC(=O)CC#CC[N+](=O)[O-]", "product": "[C]#CCC(C)=O + [CH2][N+](=O)[O-]", "bond_dissociation_enthalpy_kj_per_mol": 509.9}
{"substituent": "acetyl", "molecule": "CC(=O)CC#CCC(C)=O", "product": "[CH2]C(C)=O + [C]#CCC(C)=O", "bond_dissociation_enthalpy_kj_per_mol": 496.9}
{"substituent": "H", "molecule": "CC#CCC(C)=O", "product": "[CH3] + [C]#CCC(C)=O", "bond_dissociation_enthalpy_kj_per_mol": 527.5}
{"substituent": "methylthio", "molecule": "CSCC#CCC(C)=O", "product": "[CH2]SC + [C]#CCC(C)=O", "bond_dissociation_enthalpy_kj_per_mol": 489.2}
{"substituent": "tert-butyl", "molecule": "CC(=O)CC#CCC(C)(C)C", "product": "[C]#CCC(C)=O + [CH2]C(C)(C)C", "bond_dissociation_enthalpy_kj_per_mol": 531.3}
{"substituent": "chloro", "molecule": "CC(=O)CC#CCCl", "product": "[C]#CCC(C)=O + [CH2]Cl", "bond_dissociation_enthalpy_kj_per_mol": 504.5}
{"substituent": "acetamido", "molecule": "CC(=O)CC#CCNC(C)=O", "product": "[C]#CCC(C)=O + [CH2]NC(C)=O", "bond_dissociation_enthalpy_kj_per_mol": 488.0}
{"substituent": "amino", "molecule": "CC(=O)CC#CCN", "product": "[C]#CCC(C)=O + [CH2]N", "bond_dissociation_enthalpy_kj_per_mol": 489.1}
{"substituent": "ethyl", "molecule": "CCCC#CCC(C)=O", "product": "[CH2]CC + [C]#CCC(C)=O", "bond_dissociation_enthalpy_kj_per_mol": 524.8}
{"substituent": "vinyl", "molecule": "C=CCC#CCC(C)=O", "product": "[CH2]C=C + [C]#CCC(C)=O", "bond_dissociation_enthalpy_kj_per_mol": 461.9}
{"substituent": "bromo", "molecule": "CC(=O)CC#CCBr", "product": "[C]#CCC(C)=O + [CH2]Br", "bond_dissociation_enthalpy_kj_per_mol": 513.0}
{"substituent": "methoxycarbonyl", "molecule": "COC(=O)CC#CCC(C)=O", "product": "[CH2]C(=O)OC + [C]#CCC(C)=O", "bond_dissociation_enthalpy_kj_per_mol": 503.0}
{"substituent": "acetoxy", "molecule": "CC(=O)CC#CCOC(C)=O", "product": "[C]#CCC(C)=O + [CH2]OC(C)=O", "bond_dissociation_enthalpy_kj_per_mol": 512.5}
{"substituent": "ethynyl", "molecule": "C#CCC#CCC(C)=O", "product": "C#C[CH2] + [C]#CCC(C)=O", "bond_dissociation_enthalpy_kj_per_mol": 465.7}
{"substituent": "hydroxy", "molecule": "CC(=O)CC#CCO", "product": "[C]#CCC(C)=O + [CH2]O", "bond_dissociation_enthalpy_kj_per_mol": 501.3}
{"substituent": "cyclopropyl", "molecule": "CC(=O)CC#CCC1CC1", "product": "[C]#CCC(C)=O + [CH2]C1CC1", "bond_dissociation_enthalpy_kj_per_mol": 512.5}
{"substituent": "methyl", "molecule": "CCC#CCC(C)=O", "product": "[CH2]C + [C]#CCC(C)=O", "bond_dissociation_enthalpy_kj_per_mol": 521.7}
{"substituent": "mercapto", "molecule": "CC(=O)CC#CCS", "product": "[C]#CCC(C)=O + [CH2]S", "bond_dissociation_enthalpy_kj_per_mol": 490.6}
{"substituent": "aminomethyl", "molecule": "CC(=O)CC#CCCN", "product": "[C]#CCC(C)=O + [CH2]CN", "bond_dissociation_enthalpy_kj_per_mol": 529.2}
{"substituent": "fluoro", "molecule": "CC(=O)CC#CCF", "product": "[C]#CCC(C)=O + [CH2]F", "bond_dissociation_enthalpy_kj_per_mol": 516.5}